Electron affinities of radicals, calculated (isolated molecules, 298.15 K, ±0.6 kcal/mol):

radical,anion,electron affinity (kcal/mol)
[O]C(=O)C1CCCN(C(F)F)c2ncnnc21,O=C([O-])C1CCCN(C(F)F)c2ncnnc21,95.1
O=C(O)[C]1CCCN(C(F)F)c2ncnnc21,O=C(O)[C-]1CCCN(C(F)F)c2ncnnc21,70.9
[CH2]C(=O)NN1CC1c1ccc(C#N)cc1,[CH2-]C(=O)NN1CC1c1ccc(C#N)cc1,48.9
CC(=O)[N]N1CC1c1ccc(C#N)cc1,CC(=O)[N-]N1CC1c1ccc(C#N)cc1,63.9
[CH2]C(=O)C1CC(C(N)=O)C(=O)O1,[CH2-]C(=O)C1CC(C(N)=O)C(=O)O1,61.9
CC(=O)[C]1CC(C(N)=O)C(=O)O1,CC(=O)[C-]1CC(C(N)=O)C(=O)O1,47.0
CC(=O)C1C[C](C(N)=O)C(=O)O1,CC(=O)C1C[C-](C(N)=O)C(=O)O1,69.6
CC(=O)C1CC(C([NH])=O)C(=O)O1,CC(=O)C1CC(C([NH-])=O)C(=O)O1,80.4